# Computed bond lengths and angles (gas phase, atoms numbered as in the SMILES, hydrogens last)

## CN(C)[C@@H]1SCNC[C@]1(CC(=O)c1ncns1)Sc1cncnc1

bond	length (Å)
C1-N2	1.456
N2-C3	1.452
N2-C4	1.445
C4-S5	1.846
S5-C6	1.832
C6-N7	1.437
N7-C8	1.453
C8-C9	1.545
C9-C10	1.535
C10-C11	1.507
C11=O12	1.214
C11-C13	1.491
C13:N14	1.313
N14:C15	1.360
C15:N16	1.316
N16:S17	1.640
C9-S18	1.852
S18-C19	1.770
C19:C20	1.394
C20:N21	1.334
N21:C22	1.332
C22:N23	1.334
N23:C24	1.332
C9-C4	1.551
S17:C13	1.707
C24:C19	1.395
C1-H25	1.088
C1-H26	1.099
C1-H27	1.088
C3-H28	1.088
C3-H29	1.086
C3-H30	1.098
C4-H31	1.087
C6-H32	1.088
C6-H33	1.088
N7-H34	1.011
C8-H35	1.088
C8-H36	1.090
C10-H37	1.096
C10-H38	1.089
C15-H39	1.079
C20-H40	1.084
C22-H41	1.082
C24-H42	1.083

angle	value (degrees)
C1-N2-C3	109.9
C1-N2-C4	110.9
C3-N2-C4	117.4
N2-C4-S5	116.6
N2-C4-C9	114.1
S5-C4-C9	111.1
C4-S5-C6	100.2
S5-C6-N7	115.2
C6-N7-C8	113.2
N7-C8-C9	115.8
C8-C9-C10	107.0
C8-C9-S18	108.8
C8-C9-C4	114.6
C10-C9-S18	112.6

## CN(C)[C@@H]1c2c(nc([N+](=O)[O-])nc2S(N)(=O)=O)O[C@@]1(F)S

bond	length (Å)
C1-N2	1.454
N2-C3	1.453
N2-C4	1.432
C4-C5	1.498
C5:C6	1.395
C6:N7	1.316
N7:C8	1.325
C8-N9	1.489
N9=O10	1.216
N9-O11	1.218
C8:N12	1.311
N12:C13	1.344
C13-S14	1.788
S14-N15	1.616
S14=O16	1.423
S14=O17	1.420
C6-O18	1.338
O18-C19	1.436
C19-F20	1.349
C19-S21	1.797
C19-C4	1.580
C13:C5	1.371
C1-H22	1.095
C1-H23	1.089
C1-H24	1.088
C3-H25	1.088
C3-H26	1.095
C3-H27	1.089
C4-H28	1.090
N15-H29	1.011
N15-H30	1.009
S21-H31	1.339

angle	value (degrees)
C1-N2-C3	113.2
C1-N2-C4	117.2
C3-N2-C4	114.0
N2-C4-C5	112.1
N2-C4-C19	118.3
C5-C4-C19	98.7
C4-C5-C6	109.5
C4-C5-C13	134.9
C6-C5-C13	115.5
C5-C6-N7	125.3
C5-C6-O18	113.5
N7-C6-O18	121.2
C6-N7-C8	111.8
N7-C8-N9	114.5

## CN(C)[C@@H]1c2c(nc([N+](=O)[O-])nc2S(N)(=O)=O)O[C@]1(F)S

bond	length (Å)
C1-N2	1.456
N2-C3	1.458
N2-C4	1.445
C4-C5	1.513
C5:C6	1.402
C6:N7	1.315
N7:C8	1.324
C8-N9	1.488
N9=O10	1.216
N9-O11	1.218
C8:N12	1.310
N12:C13	1.344
C13-S14	1.785
S14-N15	1.613
S14=O16	1.424
S14=O17	1.422
C6-O18	1.339
O18-C19	1.434
C19-F20	1.368
C19-S21	1.782
C19-C4	1.554
C13:C5	1.373
C1-H22	1.097
C1-H23	1.089
C1-H24	1.088
C3-H25	1.094
C3-H26	1.087
C3-H27	1.089
C4-H28	1.087
N15-H29	1.011
N15-H30	1.010
S21-H31	1.342

angle	value (degrees)
C1-N2-C3	111.5
C1-N2-C4	115.0
C3-N2-C4	114.7
N2-C4-C5	117.2
N2-C4-C19	111.1
C5-C4-C19	99.0
C4-C5-C6	108.0
C4-C5-C13	137.3
C6-C5-C13	114.6
C5-C6-N7	125.7
C5-C6-O18	113.4
N7-C6-O18	120.9
C6-N7-C8	111.9
N7-C8-N9	114.7

## CN(C)[C@@H]1c2cccc(F)c2CC[C@@H]1NN

bond	length (Å)
C1-N2	1.455
N2-C3	1.458
N2-C4	1.482
C4-C5	1.513
C5:C6	1.399
C6:C7	1.387
C7:C8	1.392
C8:C9	1.379
C9-F10	1.348
C9:C11	1.392
C11-C12	1.508
C12-C13	1.524
C13-C14	1.518
C14-N15	1.453
N15-N16	1.435
C14-C4	1.540
C11:C5	1.398
C1-H17	1.090
C1-H18	1.100
C1-H19	1.089
C3-H20	1.098
C3-H21	1.085
C3-H22	1.090
C4-H23	1.091
C6-H24	1.082
C7-H25	1.080
C8-H26	1.080
C12-H27	1.093
C12-H28	1.090
C13-H29	1.092
C13-H30	1.089
C14-H31	1.094
N15-H32	1.016
N16-H33	1.010
N16-H34	1.015

angle	value (degrees)
C1-N2-C3	108.6
C1-N2-C4	112.5
C3-N2-C4	115.8
N2-C4-C5	113.9
N2-C4-C14	111.3
C5-C4-C14	111.3
C4-C5-C6	119.6
C4-C5-C11	120.6
C6-C5-C11	119.7
C5-C6-C7	121.2
C6-C7-C8	119.9
C7-C8-C9	118.0
C8-C9-F10	118.3
C8-C9-C11	124.0

## CN(C)[C@@H]1c2cccc(F)c2CC[C@H]1NN

bond	length (Å)
C1-N2	1.449
N2-C3	1.449
N2-C4	1.465
C4-C5	1.526
C5:C6	1.399
C6:C7	1.387
C7:C8	1.390
C8:C9	1.378
C9-F10	1.348
C9:C11	1.391
C11-C12	1.506
C12-C13	1.519
C13-C14	1.515
C14-N15	1.455
N15-N16	1.426
C14-C4	1.529
C11:C5	1.401
C1-H17	1.089
C1-H18	1.091
C1-H19	1.098
C3-H20	1.090
C3-H21	1.097
C3-H22	1.089
C4-H23	1.094
C6-H24	1.079
C7-H25	1.081
C8-H26	1.079
C12-H27	1.089
C12-H28	1.094
C13-H29	1.093
C13-H30	1.090
C14-H31	1.106
N15-H32	1.012
N16-H33	1.018
N16-H34	1.010

angle	value (degrees)
C1-N2-C3	112.2
C1-N2-C4	116.8
C3-N2-C4	115.9
N2-C4-C5	116.0
N2-C4-C14	108.5
C5-C4-C14	112.0
C4-C5-C6	119.6
C4-C5-C11	121.3
C6-C5-C11	119.1
C5-C6-C7	121.4
C6-C7-C8	120.1
C7-C8-C9	117.7
C8-C9-F10	118.3
C8-C9-C11	124.0